Vibrations (calculated, gas phase, harmonic):

NCC/C=N\CBr, C4H9BrN2:

Frequencies (harmonic, cm-1): 54, 64, 118, 181, 238, 280, 350, 412, 503, 590, 667, 840, 859, 889, 944, 959, 975, 1025, 1111, 1128, 1176, 1214, 1248, 1284, 1336, 1355, 1416, 1422, 1483, 1518, 1527, 1661, 1702, 2987, 3057, 3090, 3094, 3096, 3136, 3181, 3501, 3589
Zero-point energy: 354.5 kJ/mol
Entropy at 298.15 K (vibrations below 60 cm^-1 counted as 60): 389.4 J/(mol K)
Rotational constants (GHz): 3.715, 0.759, 0.747

NCC/C=N/CC(F)(F)F, C5H9F3N2:

Frequencies (harmonic, cm-1): 32, 59, 74, 133, 172, 232, 275, 304, 327, 373, 391, 450, 543, 549, 656, 689, 805, 851, 889, 891, 956, 975, 1026, 1082, 1102, 1133, 1178, 1192, 1204, 1243, 1303, 1321, 1357, 1387, 1399, 1436, 1439, 1457, 1484, 1508, 1656, 1732, 3005, 3008, 3018, 3031, 3070, 3086, 3108, 3508, 3594
Zero-point energy: 392.9 kJ/mol
Entropy at 298.15 K (vibrations below 60 cm^-1 counted as 60): 425.8 J/(mol K)
Rotational constants (GHz): 2.757, 0.601, 0.568

NCC/C=N\CC(F)(F)F, C5H9F3N2:

Frequencies (harmonic, cm-1): 16, 56, 96, 126, 168, 221, 248, 294, 357, 395, 415, 532, 543, 548, 580, 699, 835, 852, 869, 894, 935, 976, 994, 1028, 1111, 1130, 1169, 1176, 1190, 1239, 1308, 1334, 1338, 1356, 1416, 1423, 1432, 1474, 1494, 1518, 1663, 1722, 2988, 3047, 3056, 3091, 3094, 3108, 3124, 3499, 3588
Zero-point energy: 393.4 kJ/mol
Entropy at 298.15 K (vibrations below 60 cm^-1 counted as 60): 423.8 J/(mol K)
Rotational constants (GHz): 2.515, 0.656, 0.601

NCC/C=N\CCN, C5H13N3:

Frequencies (harmonic, cm-1): 23, 60, 109, 162, 180, 245, 269, 297, 332, 409, 479, 522, 620, 809, 830, 851, 893, 896, 909, 951, 977, 999, 1073, 1113, 1129, 1137, 1173, 1200, 1242, 1280, 1335, 1354, 1379, 1394, 1402, 1417, 1424, 1473, 1485, 1495, 1520, 1660, 1665, 1713, 2980, 3004, 3046, 3049, 3059, 3072, 3088, 3097, 3130, 3489, 3497, 3574, 3586
Zero-point energy: 499.8 kJ/mol
Entropy at 298.15 K (vibrations below 60 cm^-1 counted as 60): 405.0 J/(mol K)
Rotational constants (GHz): 3.751, 0.980, 0.881

NCC/C=N/CCO, C5H12N2O:

Frequencies (harmonic, cm-1): 47, 76, 119, 137, 197, 228, 313, 334, 352, 424, 449, 542, 624, 813, 834, 864, 900, 932, 939, 992, 1057, 1089, 1112, 1126, 1128, 1188, 1229, 1255, 1267, 1366, 1378, 1384, 1392, 1408, 1411, 1439, 1462, 1483, 1495, 1519, 1658, 1729, 2993, 2997, 3005, 3017, 3046, 3061, 3079, 3105, 3106, 3503, 3590, 3800
Zero-point energy: 466.5 kJ/mol
Entropy at 298.15 K (vibrations below 60 cm^-1 counted as 60): 400.5 J/(mol K)
Rotational constants (GHz): 3.317, 1.086, 0.881

NCC/C=N\CCO, C5H12N2O:

Frequencies (harmonic, cm-1): 28, 45, 123, 131, 180, 246, 271, 292, 444, 452, 495, 520, 664, 762, 833, 851, 911, 931, 948, 1004, 1036, 1102, 1106, 1112, 1117, 1166, 1233, 1265, 1278, 1321, 1359, 1380, 1388, 1418, 1430, 1443, 1460, 1468, 1516, 1524, 1662, 1712, 3001, 3004, 3010, 3023, 3054, 3059, 3071, 3103, 3116, 3506, 3595, 3772
Zero-point energy: 466.2 kJ/mol
Entropy at 298.15 K (vibrations below 60 cm^-1 counted as 60): 402.4 J/(mol K)
Rotational constants (GHz): 6.207, 0.733, 0.702